Enthalpies of isomers (computed, gas phase, 298.15 K)

**C12H12OS (±1 kJ/mol)**

isomer                   relative enthalpy (kJ/mol)
C#CCC(=C)CO/C=C/c1cccs1  4
C#CCC(=C)CO/C=C\c1cccs1  0

**C4H5ClO3 (±0.8 kJ/mol)**

isomer           relative enthalpy (kJ/mol)
O=C(/C=C\CCl)OO  7
O=C(/C=C/CCl)OO  0

**C12H11NO3 (±1.1 kJ/mol)**

isomer                     relative enthalpy (kJ/mol)
C#CCCC(=O)O/N=C\Oc1ccccc1  1
C#CCCC(=O)O/N=C/Oc1ccccc1  0

**C9H13NO3 (±1 kJ/mol)**

isomer                              relative enthalpy (kJ/mol)
CC(=O)C[C@@H]1C(=O)N[C@@H]1CC(C)=O  7
CC(=O)C[C@@H]1NC(=O)[C@H]1CC(C)=O   0

**C11H14N2O4 (±1.1 kJ/mol)**

isomer                               relative enthalpy (kJ/mol)
COC/N=C(/Cc1ccc([N+](=O)[O-])cc1)OC  19
COC/N=C(\Cc1ccc([N+](=O)[O-])cc1)OC  0

**C12H19N5O3S2 (±4 kJ/mol)**

isomer                                                relative enthalpy (kJ/mol)
CS[C@@]1(N(CC=O)[C@@H](N)c2c[nH]nc2C(=O)CS)C[C@H]1NO  322
CCOc1nc(OC)c(/N=N/[C@@H]2C[C@@H](SC)NCS2)nc1O         164
C=Cn1nc(S(C)(=O)=O)cc1NC(=O)[C@@]1(NN)CCCSC1          162
NN[C@@H]1CCN(C(=O)c2cnsn2)[C@@H](C[C@H]2OCCCS2)O1     92
Nc1nncn1CN[C@@]1(C(=O)O)S[C@@H]2CCSC[C@@]21CCO        0
Cn1cc(S(=O)(=O)CNC(=O)N2CC[C@@H]3NCS[C@H]3C2)cn1      0

**C7H16N2O3S (±2 kJ/mol)**

isomer                                 relative enthalpy (kJ/mol)
CN(C)N1CCO[C@@H](S(C)(=O)=O)C1         261
CS(=O)(=O)[C@@]1(NN)CCCOCC1            202
CN(C)[C@@H]1CN(S(C)(=O)=O)CCO1         147
CC[C@@H]1OCN[C@H](N)[C@@H]1S(C)(=O)=O  95
CC(C)[C@@]1(O)CN[C@H](S(N)(=O)=O)C1    38
CC(C)[C@@H](N)C(=O)NCS(C)(=O)=O        7
CC(C)CNC(=O)[C@@H](N)S(C)(=O)=O        4
CC(=O)NCS(=O)(=O)NCC(C)C               0

**C16H28N2O3S (±1.3 kJ/mol)**

isomer                                                relative enthalpy (kJ/mol)
C[C@@]1(CS[C@H]2C[C@@H]3CCC[C@@H]3CCCN2)CCON1C(=O)O   28
C[C@@]1(CS[C@@H]2C[C@H]3CCC[C@H]3CCCN2)CCON1C(=O)O    21
C[C@@]1(CS[C@@H]2C[C@@H]3CCC[C@H]3CCCN2)CCON1C(=O)O   17
C[C@@]1(CS[C@@H]2C[C@@H]3CCC[C@@H]3CCCN2)CCON1C(=O)O  0